**Reaction enthalpies from bond strengths, computed (isolated molecules, 298.15 K, bond dissociation enthalpies in kcal/mol, machine-learned potential, ±0.5 kcal/mol)**

CC(=O)C1CCC(Cl)C1 + chloromethane (CCl) -> CC1CCC(Cl)C1 + acetyl chloride (CC(=O)Cl)
Broken: C-C in CC(=O)C1CCC(Cl)C1 81.0, C-Cl in chloromethane (CCl) 83.6
Formed: C-C in CC1CCC(Cl)C1 86.4, C-Cl in acetyl chloride (CC(=O)Cl) 84.2
ΔH = 164.6 - 170.6 = -6.0 kcal/mol